Tautomers, calculated (gas phase, 298.15 K, machine-learned potential, ±0.5 kcal/mol)

tautomer A: tautomer B; ΔH (A to B) (kcal/mol); ΔG (A to B) (kcal/mol); B at equilibrium (%)
OC(O)=C1CCCC(C(F)(F)F)N1: O=C(O)C1CCCC(C(F)(F)F)N1; -25.1; -24.6; >99
C#Cc1cc(C(C)C)n[nH]1: C#Cc1cc(C(C)C)[nH]n1; 1.2; 1.3; 11
C=C(O)C1CCCC(C(C)=O)N1: CC(=O)C1CCCC(C(C)=O)N1; -9.6; -10.2; >99
CC(O)=C1CCCC(=C(C)O)N1: CC(=O)C1CCCC(C(C)=O)N1; -17.9; -18.0; >99
C=C(O)C1CCCC(=C(C)O)N1: CC(=O)C1CCCC(C(C)=O)N1; -17.7; -17.6; >99
C=C(O)C1CCCC(C(=C)O)N1: CC(=O)C1CCCC(C(C)=O)N1; -20.3; -21.4; >99
C=C(O)NC=C(O)N=CCC: CCC=NC(=O)CNC(C)=O; -38.2; -39.5; >99
CCC=NC(=O)CN=C(C)O: CCC=NC(=O)CNC(C)=O; -14.5; -16.1; >99
CCC=NC(O)=CNC(C)=O: CCC=NC(=O)CNC(C)=O; -8.5; -10.1; >99
CCC=NC(O)=CN=C(C)O: CCC=NC(=O)CNC(C)=O; -19.3; -20.3; >99